Molecules relaxed and distorted, computed positions (Å). Atoms in the order of the SMILES, hydrogens last

## N#CCC[C@H](Br)C1CCC1

Relaxed:
atom,x (Å),y (Å),z (Å)
N1,0.022,1.570,-3.593
C2,0.600,1.888,-2.643
C3,1.317,2.233,-1.416
C4,1.250,1.098,-0.395
C5,-0.155,0.759,0.062
Br6,-0.915,2.281,1.047
C7,-0.207,-0.462,0.940
C8,-1.582,-1.012,1.367
C9,-1.033,-2.438,1.140
C10,0.072,-1.825,0.254
H11,2.353,2.451,-1.674
H12,0.879,3.140,-1.001
H13,1.858,1.363,0.471
H14,1.678,0.193,-0.835
H15,-0.823,0.639,-0.790
H16,0.441,-0.326,1.808
H17,-1.946,-0.747,2.356
H18,-2.342,-0.754,0.627
H19,-0.620,-2.853,2.057
H20,-1.697,-3.168,0.685
H21,-0.229,-1.797,-0.793
H22,1.078,-2.235,0.325

0.561 eV higher:
atom,x (Å),y (Å),z (Å)
N1,0.022,1.570,-3.593
C2,0.600,1.888,-2.643
C3,1.441,2.260,-1.447
C4,1.250,1.098,-0.395
C5,-0.155,0.759,0.062
Br6,-0.915,2.281,1.047
C7,-0.207,-0.462,0.940
C8,-1.582,-1.012,1.367
C9,-1.033,-2.438,1.140
C10,0.072,-1.825,0.254
H11,2.353,2.451,-1.674
H12,0.879,3.140,-1.001
H13,1.858,1.363,0.471
H14,1.678,0.193,-0.835
H15,-0.823,0.639,-0.790
H16,0.441,-0.326,1.808
H17,-1.946,-0.747,2.356
H18,-2.342,-0.754,0.627
H19,-0.620,-2.853,2.057
H20,-1.697,-3.168,0.685
H21,-0.229,-1.797,-0.793
H22,1.078,-2.235,0.325

## C=C(CO/C=C/S(C)(=O)=O)C1CC1

Relaxed:
atom,x (Å),y (Å),z (Å)
C1,2.870,0.083,1.318
C2,2.064,0.188,0.261
C3,0.619,-0.185,0.375
O4,-0.163,0.958,0.009
C5,-1.485,0.790,-0.013
C6,-2.169,-0.325,0.283
S7,-3.899,-0.301,0.089
C8,-4.518,-0.337,1.743
O9,-4.276,0.960,-0.485
O10,-4.289,-1.529,-0.537
C11,2.499,0.610,-1.093
C12,3.927,0.522,-1.528
C13,2.922,-0.448,-2.084
H14,3.921,0.326,1.253
H15,2.494,-0.251,2.274
H16,0.365,-0.483,1.394
H17,0.377,-1.002,-0.312
H18,-2.009,1.684,-0.322
H19,-1.740,-1.271,0.572
H20,-5.602,-0.363,1.655
H21,-4.159,-1.235,2.237
H22,-4.195,0.559,2.264
H23,1.919,1.422,-1.511
H24,4.651,0.135,-0.826
H25,4.299,1.297,-2.181
H26,2.611,-0.337,-3.111
H27,2.970,-1.465,-1.722

9.860 eV higher:
atom,x (Å),y (Å),z (Å)
C1,2.899,0.309,1.326
C2,2.049,0.038,0.223
C3,0.724,-0.372,0.374
O4,-0.299,0.937,0.035
C5,-1.427,0.717,-0.134
C6,-2.185,-0.253,0.378
S7,-3.784,-0.464,0.267
C8,-4.755,-0.513,1.738
O9,-4.448,1.000,-0.471
O10,-4.097,-1.597,-0.635
C11,2.471,0.666,-1.070
C12,4.072,0.602,-1.581
C13,2.924,-0.383,-2.006
H14,3.973,0.366,1.326
H15,2.548,-0.247,2.087
H16,0.212,-0.433,1.367
H17,0.637,-1.080,-0.207
H18,-1.949,1.618,-0.259
H19,-1.720,-1.391,0.844
H20,-5.729,-0.450,1.702
H21,-4.168,-1.110,2.287
H22,-4.122,0.593,2.291
H23,1.757,1.391,-1.403
H24,4.804,0.077,-0.791
H25,4.612,1.230,-2.214
H26,2.578,-0.379,-3.077
H27,3.090,-1.467,-1.756

## OC/C=C/C=N/CCl

0.245 eV higher:
atom,x (Å),y (Å),z (Å)
O1,3.132,0.504,-0.869
C2,2.730,0.806,0.475
C3,1.239,0.533,0.670
C4,0.434,-0.095,-0.193
C5,-0.962,-0.347,0.117
N6,-1.736,-0.926,-0.717
C7,-3.091,-1.111,-0.283
Cl8,-4.179,-0.086,-1.260
H9,2.670,1.052,-1.509
H10,3.301,0.289,1.118
H11,2.852,1.911,0.629
H12,0.845,0.854,1.631
H13,0.795,-0.441,-1.152
H14,-1.321,-0.015,1.099
H15,-3.397,-2.136,-0.462
H16,-3.261,-0.837,0.760

Relaxed:
atom,x (Å),y (Å),z (Å)
O1,3.132,0.504,-0.869
C2,2.680,0.851,0.420
C3,1.239,0.533,0.670
C4,0.434,-0.095,-0.193
C5,-0.962,-0.347,0.117
N6,-1.736,-0.926,-0.717
C7,-3.091,-1.111,-0.283
Cl8,-4.179,-0.086,-1.260
H9,2.670,1.052,-1.509
H10,3.301,0.289,1.118
H11,2.852,1.911,0.629
H12,0.845,0.854,1.631
H13,0.795,-0.441,-1.152
H14,-1.321,-0.015,1.099
H15,-3.397,-2.136,-0.462
H16,-3.261,-0.837,0.760

## O=C(O)/C=C/C=N\Br

2.803 eV higher:
atom,x (Å),y (Å),z (Å)
O1,1.505,0.572,-1.802
C2,1.284,1.083,-0.736
O3,1.907,2.197,-0.306
C4,0.342,0.425,-0.009
C5,-0.410,-0.507,0.021
C6,-1.364,-1.000,1.001
N7,-2.151,-2.012,0.966
Br8,-2.085,-3.057,-0.607
H9,2.517,2.457,-1.007
H10,0.221,1.149,1.189
H11,-0.286,-1.035,-0.915
H12,-1.450,-0.440,1.930

Relaxed:
atom,x (Å),y (Å),z (Å)
O1,1.505,0.572,-1.802
C2,1.284,1.083,-0.736
O3,1.907,2.197,-0.306
C4,0.313,0.592,0.267
C5,-0.410,-0.507,0.021
C6,-1.364,-1.000,1.001
N7,-2.151,-2.012,0.966
Br8,-2.085,-3.057,-0.607
H9,2.517,2.457,-1.007
H10,0.221,1.149,1.189
H11,-0.286,-1.035,-0.915
H12,-1.450,-0.440,1.930